# Computed bond strengths (isolated molecules, 298.15 K, some bonds left out, ±0.4 kcal/mol)

## CCOC1CCNN1

| bond | radicals formed | bond dissociation enthalpy (kcal/mol) |
| --- | --- | --- |
| C-C | methyl radical ([CH3]) + [CH2]OC1CCNN1 | 87.8 |
| C-O | ethyl radical ([CH2]C) + [O]C1CCNN1 | 84.4 |
| C-O | CC[O] + [CH]1CCNN1 | 86.4 |
| C-H | [CH2]COC1CCNN1 + hydrogen atom ([H]) | 102.4 |
| C-H | C[CH]OC1CCNN1 + hydrogen atom ([H]) | 96.4 |
| C-H | CCO[C]1CCNN1 + hydrogen atom ([H]) | 96.1 |
| C-H | CCOC1[CH]CNN1 + hydrogen atom ([H]) | 99.7 |
| C-H | CCOC1C[CH]NN1 + hydrogen atom ([H]) | 94.8 |
| N-H | CCOC1CC[N]N1 + hydrogen atom ([H]) | 79.1 |
| N-H | CCOC1CCN[N]1 + hydrogen atom ([H]) | 79.4 |

## CN(C)PCCl

| bond | radicals formed | bond dissociation enthalpy (kcal/mol) |
| --- | --- | --- |
| C-N | methyl radical ([CH3]) + C[N]PCCl | 76.0 |
| N-P | C[N]C + [PH]CCl | 71.7 |
| C-P | CN(C)[PH] + [CH2]Cl | 64.5 |
| C-Cl | [CH2]PN(C)C + chlorine atom ([Cl]) | 79.4 |
| C-H | [CH2]N(C)PCCl + hydrogen atom ([H]) | 93.0 |
| C-H | CN(C)P[CH]Cl + hydrogen atom ([H]) | 93.3 |

## CC(=O)OC=[N+]=[N-]

| bond | radicals formed | bond dissociation enthalpy (kcal/mol) |
| --- | --- | --- |
| C-C | methyl radical ([CH3]) + [N-]=[N+]=CO[C]=O | 96.3 |
| C-O | acetyl radical (C[C]=O) + [N-]=[N+]=C[O] | 46.0 |
| C-O | CC([O])=O + [CH]=[N+]=[N-] | 75.2 |
| C-H | [CH2]C(=O)OC=[N+]=[N-] + hydrogen atom ([H]) | 97.9 |
| C-H | CC(=O)O[C]=[N+]=[N-] + hydrogen atom ([H]) | 90.6 |

## CS(=O)(=O)CP(=O)(O)O

| bond | radicals formed | bond dissociation enthalpy (kcal/mol) |
| --- | --- | --- |
| C-S | methyl radical ([CH3]) + O=[S](=O)CP(=O)(O)O | 76.8 |
| C-S | C[S](=O)=O + [CH2]P(=O)(O)O | 74.2 |
| C-P | [CH2]S(C)(=O)=O + O=[P](O)O | 97.1 |
| O-P | CS(=O)(=O)C[P](=O)O + hydroxyl radical ([OH]) | 122.8 |
| C-H | [CH2]S(=O)(=O)CP(=O)(O)O + hydrogen atom ([H]) | 104.8 |
| C-H | CS(=O)(=O)[CH]P(=O)(O)O + hydrogen atom ([H]) | 103.3 |
| O-H | CS(=O)(=O)CP([O])(=O)O + hydrogen atom ([H]) | 117.3 |

## O=NOCCC(F)(F)F

| bond | radicals formed | bond dissociation enthalpy (kcal/mol) |
| --- | --- | --- |
| N-O | [N]=O + [O]CCC(F)(F)F | 41.0 |
| C-O | [O]N=O + [CH2]CC(F)(F)F | 58.8 |
| C-C | [CH2]ON=O + [CH2]C(F)(F)F | 89.4 |
| C-C | [CH2]CON=O + F[C](F)F | 100.4 |
| C-F | O=NOCC[C](F)F + fluorine atom ([F]) | 127.4 |
| C-H | O=NOC[CH]C(F)(F)F + hydrogen atom ([H]) | 103.5 |

## FC1CCCCN1

| bond | radicals formed | bond dissociation enthalpy (kcal/mol) |
| --- | --- | --- |
| C-F | fluorine atom ([F]) + [CH]1CCCCN1 | 114.8 |
| C-H | F[C]1CCCCN1 + hydrogen atom ([H]) | 97.3 |
| C-H | FC1[CH]CCCN1 + hydrogen atom ([H]) | 100.6 |
| C-H | FC1C[CH]CCN1 + hydrogen atom ([H]) | 99.7 |
| C-H | FC1CC[CH]CN1 + hydrogen atom ([H]) | 100.4 |
| C-H | FC1CCC[CH]N1 + hydrogen atom ([H]) | 93.6 |
| N-H | FC1CCCC[N]1 + hydrogen atom ([H]) | 98.9 |

## FC(F)n1ccnn1

| bond | radicals formed | bond dissociation enthalpy (kcal/mol) |
| --- | --- | --- |
| C-F | fluorine atom ([F]) + F[CH]n1ccnn1 | 118.5 |
| C-N | F[CH]F + C1=CN=N[N]1 | 98.9 |
| C-H | F[C](F)n1ccnn1 + hydrogen atom ([H]) | 107.0 |
| C-H | FC(F)n1[c]cnn1 + hydrogen atom ([H]) | 122.6 |
| C-H | FC(F)n1c[c]nn1 + hydrogen atom ([H]) | 120.4 |

## CC(=O)C=CCF

| bond | radicals formed | bond dissociation enthalpy (kcal/mol) |
| --- | --- | --- |
| C-C | methyl radical ([CH3]) + O=[C]C=CCF | 84.6 |
| C-C | acetyl radical (C[C]=O) + [CH]=CCF | 96.6 |
| C-C | [CH]=CC(C)=O + [CH2]F | 102.1 |
| C-F | [CH2]C=CC(C)=O + fluorine atom ([F]) | 94.4 |
| C-H | [CH2]C(=O)C=CCF + hydrogen atom ([H]) | 95.8 |
| C-H | CC(=O)[C]=CCF + hydrogen atom ([H]) | 111.4 |
| C-H | CC(=O)C=[C]CF + hydrogen atom ([H]) | 110.0 |
| C-H | CC(=O)C=C[CH]F + hydrogen atom ([H]) | 81.0 |